Vibrations, computed (isolated molecules, harmonic)

O=C(Cc1nc(C(F)F)no1)[C@@H]1CCC[C@H]2CCN[C@@H]21, C13H17F2N3O2

Frequencies (harmonic, cm-1): 25, 34, 39, 59, 64, 97, 110, 124, 174, 177, 218, 239, 256, 300, 329, 343, 349, 384, 428, 437, 448, 457, 502, 575, 594, 605, 624, 655, 719, 726, 774, 794, 799, 846, 858, 864, 878, 901, 908, 939, 945, 954, 986, 1001, 1013, 1025, 1064, 1073, 1085, 1114, 1118, 1118, 1126, 1149, 1154, 1168, 1178, 1201, 1212, 1243, 1253, 1256, 1268, 1299, 1314, 1329, 1339, 1351, 1365, 1374, 1378, 1381, 1383, 1386, 1388, 1408, 1426, 1438, 1446, 1456, 1484, 1495, 1501, 1506, 1531, 1586, 1629, 1754, 2952, 2986, 3017, 3028, 3034, 3041, 3048, 3049, 3064, 3075, 3088, 3096, 3109, 3111, 3116, 3126, 3549
Zero-point energy: 189.8 kcal/mol
Entropy at 298.15 K (vibrations below 60 cm^-1 counted as 60): 565.6 J/(mol K)
Rotational constants (GHz): 0.587, 0.210, 0.197

O=C(Cc1nc(C(F)F)no1)[C@@H]1CCC[C@H]2CCN[C@H]21, C13H17F2N3O2

Frequencies (harmonic, cm-1): 25, 29, 40, 55, 68, 92, 112, 134, 143, 165, 189, 197, 254, 284, 317, 342, 347, 369, 407, 438, 466, 487, 552, 556, 594, 624, 652, 678, 709, 766, 775, 812, 828, 853, 873, 885, 892, 911, 935, 946, 949, 966, 993, 1005, 1010, 1031, 1056, 1069, 1073, 1097, 1109, 1112, 1122, 1133, 1141, 1153, 1185, 1203, 1214, 1230, 1261, 1280, 1286, 1310, 1317, 1322, 1333, 1339, 1352, 1358, 1364, 1376, 1380, 1383, 1385, 1400, 1411, 1444, 1465, 1474, 1493, 1497, 1505, 1511, 1515, 1584, 1625, 1778, 3015, 3031, 3041, 3043, 3043, 3049, 3051, 3054, 3073, 3075, 3083, 3101, 3104, 3120, 3131, 3154, 3463
Zero-point energy: 190.2 kcal/mol
Entropy at 298.15 K (vibrations below 60 cm^-1 counted as 60): 568.6 J/(mol K)
Rotational constants (GHz): 0.486, 0.262, 0.209

C=CO[C@@H](O)/C=C/B(O)O, C5H9BO4

Frequencies (harmonic, cm-1): 38, 64, 92, 119, 154, 177, 214, 238, 340, 359, 456, 476, 514, 517, 561, 601, 656, 689, 715, 836, 851, 858, 946, 987, 992, 1014, 1031, 1033, 1067, 1125, 1227, 1237, 1281, 1332, 1359, 1382, 1402, 1430, 1443, 1448, 1680, 1699, 3053, 3151, 3168, 3180, 3209, 3278, 3814, 3864, 3896
Zero-point energy: 93.3 kcal/mol
Entropy at 298.15 K (vibrations below 60 cm^-1 counted as 60): 434.8 J/(mol K)
Rotational constants (GHz): 3.387, 0.535, 0.477

C=CO[C@@H](O)/C=C\B(O)O, C5H9BO4

Frequencies (harmonic, cm-1): 30, 50, 92, 120, 150, 207, 220, 311, 332, 396, 450, 461, 492, 580, 604, 679, 691, 706, 757, 801, 830, 864, 942, 963, 977, 1024, 1037, 1084, 1123, 1141, 1196, 1233, 1271, 1325, 1344, 1378, 1432, 1434, 1448, 1457, 1675, 1704, 3055, 3147, 3174, 3175, 3189, 3279, 3694, 3796, 3856
Zero-point energy: 93.5 kcal/mol
Entropy at 298.15 K (vibrations below 60 cm^-1 counted as 60): 429.3 J/(mol K)
Rotational constants (GHz): 3.878, 0.566, 0.521